**Calculated conformers (gas phase, atoms numbered as in the SMILES, hydrogens last, from a machine-learned potential, ±0.004 eV)**

C=C[C@@H](CF)OC/C=C\C(F)(F)F

conformer: shape | energy above the lowest (eV)
- 1: C1-C2-C3-C4 122°; C2-C3-C4-F5 -62°; C2-C3-O6-C7 77°; C3-O6-C7-C8 77°; O6-C7-C8-C9 -138° | 0.000
- 2: C1-C2-C3-C4 118°; C2-C3-C4-F5 -64°; C2-C3-O6-C7 68°; C3-O6-C7-C8 177°; O6-C7-C8-C9 155° | 0.014
- 3: C1-C2-C3-C4 -120°; C2-C3-C4-F5 -173°; C2-C3-O6-C7 138°; C3-O6-C7-C8 -76°; O6-C7-C8-C9 133° | 0.018
- 4: C1-C2-C3-C4 114°; C2-C3-C4-F5 -172°; C2-C3-O6-C7 83°; C3-O6-C7-C8 -83°; O6-C7-C8-C9 139° | 0.039

C#CC(=N)Cc1ccc(C(F)(F)F)cc1

- 1: C2-C3-C5-C6 -65°; C3-C5-C6-C7 105°; C8-C9-C10-F11 -19° | 0.000
- 2: C2-C3-C5-C6 -66°; C3-C5-C6-C7 112°; C8-C9-C10-F11 -13° | 0.001
- 3: C2-C3-C5-C6 -66°; C3-C5-C6-C7 -68°; C8-C9-C10-F11 147° | 0.001
- 4: C2-C3-C5-C6 67°; C3-C5-C6-C7 -101°; C8-C9-C10-F11 166° | 0.002
- 5: C2-C3-C5-C6 -179°; C3-C5-C6-C7 -84°; C8-C9-C10-F11 42° | 0.049

O=C(O)N1CCN=N1

- 1: O1-C2-O3-H9 -176°; O1-C2-N4-C5 16°; hydrogen bond O3-H···N8 2.06 Å | 0.000
- 2: O1-C2-O3-H9 0°; O1-C2-N4-C5 -11° | 0.025
- 3: O1-C2-O3-H9 0°; O1-C2-N4-C5 171° | 0.098

O[SiH2]OCS

- 1: H6-O1-Si2-O3 -63°; O1-Si2-O3-C4 85°; Si2-O3-C4-S5 -58°; O3-C4-S5-H11 -67° | 0.000
- 2: H6-O1-Si2-O3 -61°; O1-Si2-O3-C4 -63°; Si2-O3-C4-S5 85°; O3-C4-S5-H11 -77° | 0.045
- 3: H6-O1-Si2-O3 -70°; O1-Si2-O3-C4 -50°; Si2-O3-C4-S5 -64°; O3-C4-S5-H11 82° | 0.070
- 4: H6-O1-Si2-O3 -69°; O1-Si2-O3-C4 -62°; Si2-O3-C4-S5 169°; O3-C4-S5-H11 70° | 0.102
- 5: H6-O1-Si2-O3 -68°; O1-Si2-O3-C4 -64°; Si2-O3-C4-S5 175°; O3-C4-S5-H11 177° | 0.205

CC(C)c1cccnc1S(C)(=O)=O

- 1: C1-C2-C4-C5 -76°; N8-C9-S10-C11 4° | 0.000
- 2: C1-C2-C4-C5 134°; N8-C9-S10-C11 17° | 0.162

COC(=O)COCOCCC(C)=O

- 1: C1-O2-C3-O4 4°; O2-C3-C5-O6 -17°; C3-C5-O6-C7 161°; C5-O6-C7-O8 -71°; O6-C7-O8-C9 -69° | 0.000
- 2: C1-O2-C3-O4 0°; O2-C3-C5-O6 159°; C3-C5-O6-C7 -87°; C5-O6-C7-O8 61°; O6-C7-O8-C9 75° | 0.003
- 3: C1-O2-C3-O4 -1°; O2-C3-C5-O6 159°; C3-C5-O6-C7 -91°; C5-O6-C7-O8 71°; O6-C7-O8-C9 92° | 0.016
- 4: C1-O2-C3-O4 1°; O2-C3-C5-O6 4°; C3-C5-O6-C7 -82°; C5-O6-C7-O8 -68°; O6-C7-O8-C9 -68° | 0.020
- 5: C1-O2-C3-O4 0°; O2-C3-C5-O6 -179°; C3-C5-O6-C7 179°; C5-O6-C7-O8 65°; O6-C7-O8-C9 69° | 0.028